Enthalpies of homolysis (calculated, gas phase, 298.15 K, some bonds left out, from a machine-learned potential, ±0.02 eV)

CC(C)N(O)C(=O)O

bond	radicals formed	enthalpy of homolysis (eV)
N-O	CC(C)[N]C(=O)O + hydroxyl radical, [OH]	2.883
C-N	isopropyl radical, C[CH]C + O=C(O)[N]O	3.125
O-H	CC(C)N([O])C(=O)O + hydrogen atom, [H]	3.183
C-N	CC(C)[N]O + O=[C]O	3.372
C-C	methyl radical, [CH3] + C[CH]N(O)C(=O)O	3.669
O-H	CC(C)N(O)C([O])=O + hydrogen atom, [H]	3.758
C-H	C[C](C)N(O)C(=O)O + hydrogen atom, [H]	4.153
C-H	[CH2]C(C)N(O)C(=O)O + hydrogen atom, [H]	4.469
C-O	CC(C)N(O)[C]=O + hydroxyl radical, [OH]	4.688

COP(=O)(OC)OC1CC(Br)CO1

bond	radicals formed	enthalpy of homolysis (eV)
C-Br	COP(=O)(OC)OC1C[CH]CO1 + bromine atom, [Br]	2.926
C-H	COP(=O)(OC)OC1CC(Br)[CH]O1 + hydrogen atom, [H]	3.958
C-O	methyl radical, [CH3] + COP([O])(=O)OC1CC(Br)CO1	4.000
C-O	COP([O])(=O)OC + BrC1C[CH]OC1	4.094
C-H	COP(=O)(OC)OC1C[C](Br)CO1 + hydrogen atom, [H]	4.194
C-H	COP(=O)(OC)OC1[CH]C(Br)CO1 + hydrogen atom, [H]	4.211
C-H	COP(=O)(OC)O[C]1CC(Br)CO1 + hydrogen atom, [H]	4.275
C-H	[CH2]OP(=O)(OC)OC1CC(Br)CO1 + hydrogen atom, [H]	4.330
O-P	CO[P](=O)OC + [O]C1CC(Br)CO1	4.859
O-P	methoxy radical, C[O] + CO[P](=O)OC1CC(Br)CO1	4.878

C=Cc1ccc2ccc(C(=O)O)nc2c1

bond	radicals formed	enthalpy of homolysis (eV)
C-C	C=Cc1ccc2cc[c]nc2c1 + O=[C]O	4.415
C-H	C=[C]c1ccc2ccc(C(=O)O)nc2c1 + hydrogen atom, [H]	4.450
C-H	[CH]=Cc1ccc2ccc(C(=O)O)nc2c1 + hydrogen atom, [H]	4.809
C-H	C=Cc1[c]cc2ccc(C(=O)O)nc2c1 + hydrogen atom, [H]	4.881
C-O	C=Cc1ccc2ccc([C]=O)nc2c1 + hydroxyl radical, [OH]	4.894
O-H	C=Cc1ccc2ccc(C([O])=O)nc2c1 + hydrogen atom, [H]	4.896
C-H	C=Cc1ccc2[c]cc(C(=O)O)nc2c1 + hydrogen atom, [H]	4.901
C-H	C=Cc1c[c]c2ccc(C(=O)O)nc2c1 + hydrogen atom, [H]	4.912
C-H	C=Cc1[c]c2nc(C(=O)O)ccc2cc1 + hydrogen atom, [H]	5.002
C-H	C=Cc1ccc2c[c]c(C(=O)O)nc2c1 + hydrogen atom, [H]	5.032
C-C	vinyl radical, [CH]=C + O=C(O)c1ccc2cc[c]cc2n1	5.069

COC(=O)CC(O)CC(N)=O

bond	radicals formed	enthalpy of homolysis (eV)
C-C	[CH2]C(=O)OC + NC(=O)C[CH]O	3.637
C-C	COC(=O)C[CH]O + [CH2]C(N)=O	3.708
C-O	methyl radical, [CH3] + NC(=O)CC(O)CC([O])=O	3.889
C-C	[CH2]C(O)CC(=O)OC + N[C]=O	3.921
C-H	COC(=O)C[C](O)CC(N)=O + hydrogen atom, [H]	4.060
C-C	CO[C]=O + [CH2]C(O)CC(N)=O	4.171
C-H	COC(=O)[CH]C(O)CC(N)=O + hydrogen atom, [H]	4.190
C-H	COC(=O)CC(O)[CH]C(N)=O + hydrogen atom, [H]	4.206
C-O	COC(=O)C[CH]CC(N)=O + hydroxyl radical, [OH]	4.257
C-H	[CH2]OC(=O)CC(O)CC(N)=O + hydrogen atom, [H]	4.334
C-N	COC(=O)CC(O)C[C]=O + amino radical, [NH2]	4.372
C-O	methoxy radical, C[O] + NC(=O)CC(O)C[C]=O	4.400
O-H	COC(=O)CC([O])CC(N)=O + hydrogen atom, [H]	4.779
N-H	COC(=O)CC(O)CC([NH])=O + hydrogen atom, [H]	4.929

C=Cc1oc(C=O)cc1C(C)=O

bond	radicals formed	enthalpy of homolysis (eV)
C-C	C=Cc1oc(C=O)cc1[C]=O + methyl radical, [CH3]	3.724
C-H	C=Cc1oc([C]=O)cc1C(C)=O + hydrogen atom, [H]	3.962
C-H	[CH2]C(=O)c1cc(C=O)oc1C=C + hydrogen atom, [H]	4.183
C-H	C=[C]c1oc(C=O)cc1C(C)=O + hydrogen atom, [H]	4.450
C-C	C=Cc1[c]cc(C=O)o1 + acetyl radical, C[C]=O	4.571
C-C	C=Cc1o[c]cc1C(C)=O + formyl radical, [CH]=O	4.607
C-H	[CH]=Cc1oc(C=O)cc1C(C)=O + hydrogen atom, [H]	4.879
C-H	C=Cc1oc(C=O)[c]c1C(C)=O + hydrogen atom, [H]	5.224
C-C	vinyl radical, [CH]=C + CC(=O)c1[c]oc(C=O)c1	5.498

O=[N+]([O-])C1CCCC(Br)N1

bond	radicals formed	enthalpy of homolysis (eV)
C-N	O=[N+][O-] + BrC1CCC[CH]N1	2.424
C-Br	O=[N+]([O-])C1CCC[CH]N1 + bromine atom, [Br]	2.909
C-H	O=[N+]([O-])C1CCC[C](Br)N1 + hydrogen atom, [H]	4.119
C-H	O=[N+]([O-])C1[CH]CCC(Br)N1 + hydrogen atom, [H]	4.304
C-H	O=[N+]([O-])C1C[CH]CC(Br)N1 + hydrogen atom, [H]	4.336
N-H	O=[N+]([O-])C1CCCC(Br)[N]1 + hydrogen atom, [H]	4.392